# Isomers of C7H11BrO2 (calculated, isolated molecules, 298.15 K, machine-learned potential, ±1.9 kJ/mol)

isomer: enthalpy above the lowest of these (kJ/mol)
CC(=O)[C@H]1CCC[C@H](Br)O1: 0.0
O=C(O)[C@H](Br)CC1CCC1: 17.6
C=CC[C@H](Br)COC(C)=O: 18.0
COC[C@H]1CC[C@H](Br)C1=O: 47.5